Computed isomers of C11H11F2NO2 (isolated molecules, 298.15 K, from a machine-learned potential, ±3 kJ/mol)

| isomer | ΔH relative to the lowest isomer listed (kJ/mol) |
| --- | --- |
| COc1ccc(C[C@](O)(C#N)C(F)F)cc1 | 81 |
| COc1ccc([C@](O)(C#N)CC(F)F)cc1 | 79 |
| Nc1ccc([C@H](O)/C=C/C(=O)C(F)F)cc1 | 78 |
| Nc1ccc(COC(=O)/C=C/C(F)F)cc1 | 24 |
| N#Cc1ccc([C@H](O)[C@@H](O)CC(F)F)cc1 | 16 |
| Nc1ccc(/C=C/C(=O)OCC(F)F)cc1 | 0 |